# Isomers, calculated (isolated molecules, 298.15 K)

## C10H9F3O4S (±0.03 eV)

{"isomer": "CS(=O)(=O)c1cccc(C(=O)OCC(F)(F)F)c1", "delta_h_relative_to_the_lowest_isomer_listed_ev": 0.000}
{"isomer": "CS(=O)(=O)COC(=O)c1cccc(C(F)(F)F)c1", "delta_h_relative_to_the_lowest_isomer_listed_ev": 0.066}
{"isomer": "C[C@H](C=O)S(=O)(=O)c1ccc(OC(F)(F)F)cc1", "delta_h_relative_to_the_lowest_isomer_listed_ev": 0.723}

## C7H11NO3 (±0.02 eV)

{"isomer": "C=CCN[C@H](C(C)=O)C(=O)O", "delta_h_relative_to_the_lowest_isomer_listed_ev": 0.000}
{"isomer": "CC(=O)C[C@H]1N[C@H]1CC(=O)O", "delta_h_relative_to_the_lowest_isomer_listed_ev": 0.060}
{"isomer": "N[C@](O)(CCO)c1ccco1", "delta_h_relative_to_the_lowest_isomer_listed_ev": 0.278}
{"isomer": "CN(/C=C/C(=O)O)C[C@H]1CO1", "delta_h_relative_to_the_lowest_isomer_listed_ev": 0.971}

## C17H18N4O2 (±0.04 eV)

{"isomer": "O=Cc1ncnc(NC(=O)c2cccc3c2CCCCCC3)n1", "delta_h_relative_to_the_lowest_isomer_listed_ev": 0.000}
{"isomer": "N#Cc1ccc2c(C(=O)O[C@]34CCCC[C@H]3CNC4)n[nH]c2c1", "delta_h_relative_to_the_lowest_isomer_listed_ev": 0.431}
{"isomer": "O=C(Oc1cncc2c1C[C@H]1NCN[C@@H]1CC2)c1cccnc1", "delta_h_relative_to_the_lowest_isomer_listed_ev": 0.555}
{"isomer": "O=C(Nc1cc(C(=O)C2CCCCC2)ccn1)c1ccnnc1", "delta_h_relative_to_the_lowest_isomer_listed_ev": 0.721}
{"isomer": "CC(=O)N(C)C#COc1cncnc1CCCc1ccncc1", "delta_h_relative_to_the_lowest_isomer_listed_ev": 2.974}

## C6H2F4N2O3 (±0.03 eV)

{"isomer": "O=[N+]([O-])c1cc(F)c(OC(F)(F)F)cn1", "delta_h_relative_to_the_lowest_isomer_listed_ev": 0.000}
{"isomer": "O=[N+]([O-])c1nccc(F)c1OC(F)(F)F", "delta_h_relative_to_the_lowest_isomer_listed_ev": 0.203}

## C5H10N2O (±0.016 eV)

{"isomer": "CC[C@H]1CN1C(N)=O", "delta_h_relative_to_the_lowest_isomer_listed_ev": 0.000}
{"isomer": "CC[C@H]1N[C@@H]1C(N)=O", "delta_h_relative_to_the_lowest_isomer_listed_ev": 0.001}
{"isomer": "CC(=O)N[C@H]1N[C@H]1C", "delta_h_relative_to_the_lowest_isomer_listed_ev": 0.229}
{"isomer": "CC(=O)N[N@]1C[C@H]1C", "delta_h_relative_to_the_lowest_isomer_listed_ev": 1.303}
{"isomer": "CN(C)[C@H]1N[C@@H]1C=O", "delta_h_relative_to_the_lowest_isomer_listed_ev": 1.488}
{"isomer": "CN(C)C1=NOCC1", "delta_h_relative_to_the_lowest_isomer_listed_ev": 1.770}

## C9H13NO2 (±0.01 eV)

{"isomer": "C=C[C@H]1C[C@H](C(N)=O)CCC1=O", "delta_h_relative_to_the_lowest_isomer_listed_ev": 0.000}
{"isomer": "C=C[C@H]1C[C@@H](C(N)=O)CCC1=O", "delta_h_relative_to_the_lowest_isomer_listed_ev": 0.002}

## C17H24N2O (±0.013 eV)

{"isomer": "c1cnc2c(n1)CCCC[C@H]2O[C@H]1C[C@@H]2CCC[C@@H]2C1", "delta_h_relative_to_the_lowest_isomer_listed_ev": 0.000}
{"isomer": "c1cnc2c(n1)CCCC[C@H]2O[C@@H]1C[C@@H]2CCC[C@@H]2C1", "delta_h_relative_to_the_lowest_isomer_listed_ev": 0.084}
{"isomer": "c1cnc2c(n1)CCCC[C@H]2OC1C[C@@H]2CCC[C@H]2C1", "delta_h_relative_to_the_lowest_isomer_listed_ev": 0.321}
{"isomer": "c1cnc2c(n1)CCCC[C@H]2OC1C[C@H]2CCC[C@@H]2C1", "delta_h_relative_to_the_lowest_isomer_listed_ev": 0.321}

## C5H11F3N4OS (±0.01 eV)

{"isomer": "ON[C@H]1CSCN[C@H]1NNC(F)(F)F", "delta_h_relative_to_the_lowest_isomer_listed_ev": 0.000}
{"isomer": "ON[C@H]1CSCN[C@@H]1NNC(F)(F)F", "delta_h_relative_to_the_lowest_isomer_listed_ev": 0.067}